# Reaction enthalpies from bond strengths (calculated, gas phase, 298.15 K, bond dissociation enthalpies in kJ/mol, from a machine-learned potential, ±2 kJ/mol)

COc1ccc(-c2ccc(C(C)C)[nH]2)cc1 + S → CC(C)S + COc1ccc(-c2ccc[nH]2)cc1; broken C-C in COc1ccc(-c2ccc(C(C)C)[nH]2)cc1 454, S-H in S 380; formed C-S in CC(C)S 308, C-H in COc1ccc(-c2ccc[nH]2)cc1 501; ΔH 834 - 809 = 25 kJ/mol

COc1ccc(-c2ccc[nH]2)cc1 + N → Nc1ccc(-c2ccc[nH]2)cc1 + CO; broken C-O in COc1ccc(-c2ccc[nH]2)cc1 426, N-H in N 449; formed C-N in Nc1ccc(-c2ccc[nH]2)cc1 436, O-H in CO 438; ΔH 875 - 874 = 1 kJ/mol

COc1ccc(C#N)[nH]1 + CCl → C + N#Cc1ccc(OCCl)[nH]1; broken H-C in COc1ccc(C#N)[nH]1 415, C-Cl in CCl 350; formed H-C in C 438, C-Cl in N#Cc1ccc(OCCl)[nH]1 346; ΔH 765 - 784 = -19 kJ/mol

COc1ccc(C(C)(C)C)[nH]1 + N → CC(C)(C)N + COc1ccc[nH]1; broken C-C in COc1ccc(C(C)(C)C)[nH]1 451, N-H in N 449; formed C-N in CC(C)(C)N 359, C-H in COc1ccc[nH]1 503; ΔH 900 - 862 = 38 kJ/mol

COc1ccc(C2CC2)[nH]1 + Cl → CCl + Oc1ccc(C2CC2)[nH]1; broken C-O in COc1ccc(C2CC2)[nH]1 185, Cl-H in Cl 431; formed C-Cl in CCl 350, O-H in Oc1ccc(C2CC2)[nH]1 274; ΔH 616 - 624 = -8 kJ/mol